Reaction energies (calculated, gas phase, 298.15 K, machine-learned potential, ±0.8 kcal/mol)

| reaction | type | heat of reaction (kcal/mol) |
| --- | --- | --- |
| CC(=O)Nc1cccc(F)c1 + nitric acid (O[N+](=O)[O-]) ⇌ CC(=O)Nc1cc(F)cc([N+](=O)[O-])c1 + water (O) | nitration of the aromatic ring with nitric acid | -29.2 |
| CC(=O)Nc1cccc(F)c1 + methane (C) ⇌ ethane (CC) + O=CNc1cccc(F)c1 | exchange of groups with methane | 8.8 |
| CC(=O)Nc1cccc(F)c1 + chlorine (ClCl) ⇌ O=C(CCl)Nc1cccc(F)c1 + hydrogen chloride (Cl) | chlorination of a saturated carbon | -26.9 |
| CC(=O)Nc1cccc(F)c1 + nitric acid (O[N+](=O)[O-]) ⇌ CC(=O)Nc1cccc(F)c1[N+](=O)[O-] + water (O) | nitration of the aromatic ring with nitric acid | -23.5 |